Bonds broken and formed (calculated, isolated molecules, 298.15 K, bond dissociation enthalpies in kcal/mol, ±0.5 kcal/mol)

C#Cc1cccc2cc(Br)[nH]c12 + ClCl (chlorine) → Cl (hydrogen chloride) + C#Cc1cc(Cl)cc2cc(Br)[nH]c12
Broken: H-C in C#Cc1cccc2cc(Br)[nH]c12 113.3, Cl-Cl in ClCl (chlorine) 57.8
Formed: H-Cl in Cl (hydrogen chloride) 103.0, C-Cl in C#Cc1cc(Cl)cc2cc(Br)[nH]c12 96.7
ΔH = 171.1 - 199.7 = -28.6 kcal/mol

C#Cc1ccc(OC)nc1 + [H][H] (hydrogen) → C#Cc1ccc(O)nc1 + C (methane)
Broken: O-C in C#Cc1ccc(OC)nc1 71.6, H-H in [H][H] (hydrogen) 104.1
Formed: O-H in C#Cc1ccc(O)nc1 94.8, C-H in C (methane) 104.7
ΔH = 175.7 - 199.5 = -23.8 kcal/mol

ClC[SiH2]c1ccco1 + Cl (hydrogen chloride) → ClC[SiH2]c1cc(Cl)co1 + [H][H] (hydrogen)
Broken: C-H in ClC[SiH2]c1ccco1 120.0, Cl-H in Cl (hydrogen chloride) 103.0
Formed: C-Cl in ClC[SiH2]c1cc(Cl)co1 100.4, H-H in [H][H] (hydrogen) 104.1
ΔH = 223.0 - 204.5 = 18.5 kcal/mol